Electron affinities of radicals (calculated, gas phase, 298.15 K, ±2 kJ/mol):

radical: anion | electron affinity (kJ/mol)
[CH2]C(=O)OC1CCC(C(=O)O)C1: [CH2-]C(=O)OC1CCC(C(=O)O)C1 | 188
CC(=O)OC1CC[C](C(=O)O)C1: CC(=O)OC1CC[C-](C(=O)O)C1 | 158
CC(=O)OC1CCC(C([O])=O)C1: CC(=O)OC1CCC(C(=O)[O-])C1 | 349
[CH2]C(=O)OC1CCC(C(C)(C)C)C1: [CH2-]C(=O)OC1CCC(C(C)(C)C)C1 | 180
[CH2]C(=O)OC1CCC(C(F)(F)F)C1: [CH2-]C(=O)OC1CCC(C(F)(F)F)C1 | 196
[CH2]C(=O)OC1CCC(C)C1: [CH2-]C(=O)OC1CCC(C)C1 | 170
[CH2]C(=O)OC1CCC(C2CCC2)C1: [CH2-]C(=O)OC1CCC(C2CCC2)C1 | 179
[CH2]C(=O)OC1CCC(C=O)C1: [CH2-]C(=O)OC1CCC(C=O)C1 | 193
CC(=O)OC1CC[C](C=O)C1: CC(=O)OC1CC[C-](C=O)C1 | 165
[CH2]C(=O)OC1CCC(N(C)C)C1: [CH2-]C(=O)OC1CCC(N(C)C)C1 | 175
[CH2]C(=O)OC1CCC(OC(C)=O)C1: [CH2-]C(=O)OC1CCC(OC(C)=O)C1 | 187
[CH2]C(=O)OC1CCC([N+](=O)[O-])C1: [CH2-]C(=O)OC1CCC([N+](=O)[O-])C1 | 208
CC(C)(C)C1CCC([O])C1: CC(C)(C)C1CCC([O-])C1 | 191